A distorted molecule: computed positions (Å) and forces (eV/Å, ±0.009); atoms in the order of the SMILES, hydrogens last

C/C=N/Cc1ccc([N+](=O)[O-])cc1

Energy above the relaxed shape: 0.55 eV

atom  x (Å)  y (Å)  z (Å)  Fx (eV/Å)  Fy (eV/Å)  Fz (eV/Å)
C1    3.78   -1.60  -1.17  -0.06      0.13       -0.12
C2    2.40   -1.85  -0.69  -0.35      -0.03      0.16
N3    1.86   -1.13  0.21   -0.26      -0.29      1.13
C4    0.51   -1.51  0.73   -0.37      2.19       -9.06
C5    -0.44  -0.30  0.47   0.33       -0.69      0.96
C6    0.03   1.01   0.54   0.05       -0.04      -0.03
C7    -0.85  2.08   0.45   0.03       0.01       -0.08
C8    -2.20  1.82   0.30   -0.02      -0.04      0.01
N9    -3.14  2.95   0.21   -0.02      0.01       0.01
O10   -4.32  2.69   0.07   0.01       -0.01      0.00
O11   -2.68  4.08   0.30   0.00       0.00       0.00
C12   -2.70  0.53   0.24   0.01       0.03       -0.08
C13   -1.80  -0.53  0.32   0.01       -0.03      -0.05
H14   4.41   -2.48  -1.01  -0.03      -0.01      0.02
H15   4.21   -0.74  -0.65  0.00       0.00       0.00
H16   3.78   -1.40  -2.24  0.03       0.00       -0.02
H17   1.86   -2.69  -1.14  0.02       -0.10      0.06
H18   0.11   -2.32  0.02   0.32       0.49       1.26
H19   0.53   -1.78  1.65   0.30       -1.63      5.76
H20   1.09   1.19   0.64   0.01       0.00       0.04
H21   -0.50  3.10   0.50   -0.01      -0.01      0.00
H22   -3.76  0.37   0.11   -0.01      0.00       0.00
H23   -2.17  -1.54  0.26   0.00       0.01       0.04